Chair cut from potassium bromide, K22Br22, computed:

Root-mean-square spreads of the atoms along three axes (Å): as cut 5.2 × 4.5 × 3.1, relaxed 4.6 × 3.6 × 2.0

Energy released: 12.3 eV, ±2%

* * *

Gate cut from potassium bromide, K11Br11, heated, 1.5 ps at each temperature:

| temperature (K) | bonds left from before heating | pieces | outcome |
| --- | --- | --- | --- |
| 300 | 97% | 1 | bends but holds |
| 700 | 97% | 1 | bends but holds |
| 1100 | 90% | 1 | bends but holds |
| 1600 | 81% | 1 | rearranges |
| 2200 | 64% | 2 | loses its order and sheds a piece |

Pieces at the end of 2200 K: K9Br9 and K2Br2

* * *

Ladder cut from silver, Ag34:

Root-mean-square spreads of the atoms along three axes (Å): as cut 4.8 × 3.7 × 1.0, relaxed 3.6 × 2.5 × 1.4

Energy released: 18.3 eV, error not measured

* * *

Stool cut from lithium fluoride, Li18F18:

Root-mean-square spreads of the atoms along three axes (Å): as cut 3.1 × 2.6 × 2.2, relaxed 4.2 × 1.6 × 0.9

Energy released: 14.0 eV, ±2%

As cut (Å):
F (-3.95, -3.93, -5.88); Li (-3.92, -3.94, -3.93); F (-3.91, -3.93, -1.97); Li (-3.88, -3.94, 0.04); F (-3.89, -2.02, -0.02); Li (-3.94, 0.01, 0.02); Li (-3.92, 1.94, -5.91); F (-3.93, 1.96, -3.91); Li (-3.92, 1.92, -1.94); F (-3.95, 1.97, 0.00); F (-3.87, 3.92, -5.87); Li (-3.95, 3.90, -3.89); F (-3.92, 3.94, -1.93); Li (-3.91, 3.94, -0.01); F (-2.00, -3.98, 0.00); Li (-1.97, -1.99, -0.01); F (-1.96, 0.01, 0.02); Li (-1.96, 1.97, 0.00); Li (-0.01, -3.88, -0.00); F (-0.00, -1.95, 0.00); Li (0.01, -0.01, 0.01); F (0.01, 1.96, -0.02); Li (1.94, -3.91, -5.86); F (1.95, -3.95, -3.94); Li (1.98, -3.95, -1.94); F (1.97, -3.89, 0.03); Li (2.00, -1.98, 0.03); F (1.96, -0.01, -0.00); F (1.95, 1.95, -5.86); Li (1.95, 1.98, -3.93); F (1.94, 1.95, -1.95); Li (1.97, 1.96, 0.00); Li (1.97, 3.95, -5.88); F (1.93, 3.93, -3.94); Li (1.95, 3.96, -1.98); F (1.95, 3.90, 0.01)

Relaxed (Å):
F (-0.40, -5.21, 1.11); Li (-1.88, -5.26, 0.08); F (-3.57, -5.07, -0.13); Li (-3.29, -3.63, -1.03); F (-3.17, -1.90, -1.43); Li (-2.87, -0.23, -1.89); Li (-3.52, 4.86, -5.90); F (-3.35, 3.63, -4.60); Li (-2.83, 2.47, -3.34); F (-3.13, 1.51, -1.85); F (-2.57, 6.17, -5.10); Li (-2.15, 4.93, -3.80); F (-1.70, 3.78, -2.40); Li (-1.87, 2.56, -1.05); F (-1.32, -3.90, -1.06); Li (-1.35, -2.11, -1.31); F (-1.01, -0.43, -2.09); Li (-0.34, 0.74, -3.27); Li (0.04, -3.63, 0.21); F (-0.25, -1.76, 0.17); Li (-0.26, 0.01, -0.36); F (-0.51, 1.79, -0.25); Li (0.84, -6.08, 1.90); F (2.52, -5.93, 1.72); Li (2.89, -4.60, 0.75); F (1.93, -3.33, 0.14); Li (1.57, -1.58, -0.01); F (1.61, 0.10, -0.49); F (-2.20, 4.24, -6.97); Li (-1.78, 3.06, -5.62); F (-1.38, 1.76, -4.33); Li (1.15, 1.73, -1.04); Li (-1.23, 5.47, -6.08); F (-0.58, 4.37, -4.82); Li (-0.25, 3.21, -3.48); F (0.84, 2.00, -2.76)

* * *

Table cut from lithium fluoride, Li22F22:

Root-mean-square spreads of the atoms along three axes (Å): as cut 3.3 × 3.0 × 2.1, relaxed 4.2 × 1.9 × 1.3

Energy released: 14.5 eV, ±2%

As cut (Å):
Li (-3.92, -3.92, -3.93); F (-3.93, -3.92, -1.97); Li (-3.89, -3.91, -0.02); F (-3.88, -1.96, -3.96); Li (-3.95, -1.95, -1.98); F (-3.90, -1.98, 0.02); Li (-3.94, 3.95, -3.91); F (-3.92, 3.93, -1.95); Li (-3.91, 3.89, 0.00); F (-1.95, -3.90, -3.90); Li (-1.98, -3.91, -1.98); F (-1.95, -3.93, 0.02); Li (-1.96, -1.96, -3.94); F (-1.96, -1.94, -1.94); Li (-1.97, -1.95, -0.01); F (-1.98, -1.95, 1.99); Li (-1.96, -0.02, 2.00); F (-1.96, 1.96, 1.98); F (-1.96, 3.89, -3.93); Li (-1.96, 3.94, -1.97); F (-1.97, 3.91, -0.02); Li (-1.96, 3.93, 1.94); Li (0.01, -1.98, 1.98); F (-0.03, -0.04, 1.95); Li (0.03, 1.96, 1.99); F (-0.01, 3.92, 1.95); F (1.98, -1.94, 2.00); Li (1.95, 0.04, 1.96); F (1.96, 1.96, 1.94); Li (1.98, 3.91, 1.96); Li (3.92, -3.96, -3.90); F (3.91, -3.91, -1.95); Li (3.91, -3.92, 0.01); F (3.95, -3.91, 1.96); F (3.92, -1.94, -3.91); Li (3.97, -1.96, -1.99); F (3.90, -1.96, -0.00); Li (3.94, -1.98, 1.96); F (3.94, -0.03, 1.98); Li (3.93, 1.96, 1.95); Li (3.92, 3.96, -3.91); F (3.96, 3.91, -1.98); Li (3.92, 3.94, -0.00); F (3.96, 3.93, 1.95)

Relaxed (Å):
Li -4.71 -2.48 -3.29
F -5.25 -2.59 -1.57
Li -5.19 -2.54 0.22
F -4.86 -0.71 -3.47
Li -5.08 -0.71 -1.51
F -5.22 -0.72 0.49
Li -4.64 1.06 -3.26
F -5.17 1.16 -1.54
Li -5.04 1.07 0.25
F -2.95 -2.60 -3.11
Li -3.19 -2.66 -1.31
F -3.48 -2.87 0.46
Li -2.90 -0.74 -3.08
F -3.08 -0.74 -1.17
Li -3.28 -1.07 0.71
F -1.97 -0.47 1.77
Li -1.13 0.05 3.30
F -1.17 1.81 3.08
F -2.87 1.10 -3.10
Li -3.07 1.16 -1.29
F -3.39 1.66 0.43
Li -1.94 1.51 1.45
Li -0.26 -0.49 1.01
F 0.55 -0.26 2.76
Li 0.47 1.67 2.29
F -0.33 1.35 0.54
F 1.35 -0.74 0.20
Li 2.16 -0.29 1.91
F 2.17 1.62 1.61
Li 1.36 1.18 -0.10
Li 6.34 -1.59 -1.78
F 7.12 -0.76 -0.35
Li 5.47 -0.55 0.42
F 4.66 -0.99 -1.29
F 6.88 -1.50 -3.42
Li 6.98 0.96 -0.80
F 5.48 1.34 0.13
Li 3.04 -0.76 -0.48
F 3.85 -0.50 1.26
Li 3.79 1.38 0.81
Li 6.75 0.13 -3.73
F 6.28 1.22 -2.47
Li 4.67 0.92 -1.59
F 2.98 1.12 -0.94

* * *

Windmill cut from silver chloride, Ag20Cl20:

Root-mean-square spreads of the atoms along three axes (Å): as cut 5.0 × 4.0 × 1.3, relaxed 4.2 × 2.8 × 1.4

Energy released: 17.2 eV, ±2%

As cut (Å):
Ag (-10.80, 2.69, -2.68); Ag (-8.08, -0.02, -2.73); Cl (-8.10, 2.71, -2.69); Cl (-5.40, 0.00, -2.68); Ag (-5.41, 0.01, 0.01); Ag (-5.38, 2.70, -2.70); Cl (-5.42, 2.67, -0.00); Cl (-2.65, 0.01, -10.81); Ag (-2.72, 0.02, -8.08); Cl (-2.65, -0.03, -5.39); Ag (-2.71, -0.00, -2.74); Cl (-2.70, 0.02, -0.02); Ag (-2.69, 0.00, 2.70); Cl (-2.68, 0.01, 5.36); Ag (-2.70, -0.05, 8.10); Ag (-2.71, 2.70, -0.01); Cl (-2.68, 2.72, 2.70); Ag (-2.68, 2.69, 5.38); Cl (-2.71, 2.69, 8.10); Ag (-0.02, 0.03, -10.75); Cl (0.01, 0.01, -8.06); Ag (0.05, -0.03, -5.42); Cl (-0.02, 0.00, -2.66); Ag (-0.00, 0.01, -0.01); Cl (0.01, 0.00, 2.69); Cl (-0.00, 2.71, -10.76); Ag (-0.02, 2.73, -8.11); Cl (-0.00, 2.66, -5.41); Ag (0.00, 2.67, -2.73); Cl (0.00, 2.72, 0.02); Ag (2.70, -0.01, -8.09); Cl (2.66, 0.01, -5.39); Cl (2.68, 0.03, 0.03); Ag (2.69, 0.03, 2.73); Cl (2.68, 2.68, -8.12); Ag (2.73, 2.69, 0.02); Cl (5.40, -0.00, 2.72); Ag (5.37, 2.70, 2.70); Ag (8.05, -0.01, 2.68); Cl (8.10, 2.68, 2.70)

Relaxed (Å):
Ag -4.41 1.60 -6.60
Ag -6.36 2.10 -3.44
Cl -5.38 3.31 -5.25
Cl -7.60 1.04 -1.74
Ag -5.60 0.13 -0.86
Ag -3.12 2.45 -3.94
Cl -3.80 2.56 -1.38
Cl -3.32 0.11 -8.09
Ag -1.69 0.19 -5.41
Cl -3.73 -0.08 -4.13
Ag -2.45 -0.06 -1.71
Cl -3.81 -1.23 -0.01
Ag -2.49 -1.56 2.15
Cl -2.20 -2.81 4.23
Ag -1.06 -0.98 5.13
Ag -2.51 1.97 0.56
Cl -2.10 1.12 2.79
Ag 0.15 1.86 3.20
Cl 0.11 0.83 6.10
Ag -1.78 1.93 -8.08
Cl 0.42 0.59 -6.52
Ag -0.07 2.75 -5.41
Cl -0.32 0.65 -2.75
Ag 0.18 0.48 -0.02
Cl -0.26 -1.84 0.61
Cl -0.54 3.96 -8.18
Ag 1.62 2.99 -8.16
Cl -1.51 4.37 -4.22
Ag -0.69 3.42 -2.12
Cl 0.12 2.97 0.15
Ag 3.07 2.68 -5.66
Cl 2.13 3.47 -3.64
Cl 3.07 0.04 -0.45
Ag 1.58 -1.54 2.06
Cl 3.84 2.23 -7.84
Ag 2.23 1.61 -2.08
Cl 3.46 -1.26 3.46
Ag 2.77 1.27 1.57
Ag 1.86 -0.09 4.79
Cl 2.41 2.62 3.48